House cut from silver chloride, Ag16Cl16, heated, 1.5 ps at each temperature, computed:

| temperature (K) | bonds left from before heating | pieces | outcome |
| --- | --- | --- | --- |
| 300 | 96% | 1 | holds its shape |
| 700 | 88% | 1 | bends but holds |
| 1100 | 71% | 1 | rearranges |
| 1600 | 56% | 1 | loses its order |
| 2200 | 38% | 1 | loses its order |

* * *

Pretzel cut from zinc sulfide, Zn27S27:

Root-mean-square spreads of the atoms along three axes (Å): as cut 7.7 × 4.5 × 1.2, relaxed 3.9 × 2.9 × 2.2

Energy released: 46.6 eV, ±2%